## Computed bonds broken and formed (isolated molecules, 298.15 K, bond dissociation enthalpies in kcal/mol, ±0.5 kcal/mol)

NC(=O)CNCC(N)=O + [H][H] -> NCC(N)=O + CC(N)=O: ΔH -15.6 kcal/mol
  broken: N-C in NC(=O)CNCC(N)=O 78.4, H-H in [H][H] 104.1
  formed: N-H in NCC(N)=O 99.6, C-H in CC(N)=O 98.5